Computed vibrations (isolated molecules, harmonic):

C#Cc1cnc2c(n1)CC2, C8H6N2

Frequencies (harmonic, cm-1): 102, 138, 195, 241, 366, 417, 420, 453, 555, 595, 618, 641, 671, 755, 764, 773, 810, 908, 932, 962, 1044, 1078, 1129, 1154, 1189, 1195, 1230, 1273, 1312, 1378, 1459, 1464, 1484, 1594, 1626, 2171, 3081, 3085, 3135, 3147, 3198, 3462
Zero-point energy: 3.236 eV
Entropy at 298.15 K (vibrations below 60 cm^-1 counted as 60): 365.9 J/(mol K)
Rotational constants (GHz): 4.016, 0.940, 0.769

OCc1cc(N[C@H]2C[C@H]3SCC[C@@H]3N2)ccn1, C12H17N3OS

Frequencies (harmonic, cm-1): 17, 30, 48, 53, 98, 128, 167, 201, 210, 232, 250, 301, 339, 388, 418, 428, 438, 476, 481, 494, 537, 559, 598, 621, 654, 659, 682, 740, 798, 808, 818, 834, 848, 857, 901, 928, 949, 974, 982, 984, 1010, 1034, 1042, 1073, 1093, 1108, 1116, 1127, 1138, 1146, 1176, 1195, 1202, 1221, 1240, 1266, 1273, 1288, 1294, 1307, 1313, 1318, 1321, 1359, 1368, 1376, 1384, 1421, 1425, 1445, 1485, 1493, 1499, 1509, 1513, 1526, 1538, 1619, 1659, 2932, 3010, 3037, 3047, 3057, 3060, 3073, 3078, 3110, 3135, 3136, 3166, 3177, 3212, 3531, 3614, 3669
Zero-point energy: 7.804 eV
Entropy at 298.15 K (vibrations below 60 cm^-1 counted as 60): 524.6 J/(mol K)
Rotational constants (GHz): 1.341, 0.151, 0.150

OCc1cc(N[C@H]2C[C@@H]3SCC[C@H]3N2)ccn1, C12H17N3OS

Frequencies (harmonic, cm-1): 21, 36, 47, 56, 107, 115, 173, 194, 201, 236, 262, 286, 344, 377, 430, 439, 458, 474, 487, 493, 526, 562, 602, 614, 655, 662, 684, 740, 799, 823, 826, 838, 844, 854, 907, 930, 956, 974, 977, 979, 1009, 1026, 1039, 1042, 1085, 1110, 1116, 1133, 1140, 1153, 1182, 1196, 1206, 1218, 1237, 1265, 1273, 1285, 1290, 1308, 1311, 1315, 1330, 1361, 1369, 1371, 1389, 1411, 1433, 1442, 1478, 1493, 1494, 1510, 1511, 1522, 1537, 1612, 1661, 2964, 3007, 3007, 3040, 3043, 3057, 3060, 3078, 3109, 3134, 3136, 3168, 3174, 3214, 3563, 3624, 3666
Zero-point energy: 7.805 eV
Entropy at 298.15 K (vibrations below 60 cm^-1 counted as 60): 524.4 J/(mol K)
Rotational constants (GHz): 1.401, 0.150, 0.146

OCc1cc(N[C@H]2C[C@@H]3SCC[C@@H]3N2)ccn1, C12H17N3OS

Frequencies (harmonic, cm-1): 27, 37, 42, 48, 86, 130, 172, 203, 221, 238, 262, 328, 359, 384, 430, 438, 458, 482, 486, 542, 557, 603, 618, 647, 654, 673, 708, 739, 755, 798, 800, 834, 851, 866, 897, 930, 943, 967, 972, 982, 1010, 1018, 1028, 1041, 1058, 1089, 1116, 1124, 1131, 1161, 1172, 1188, 1209, 1215, 1242, 1250, 1266, 1268, 1300, 1308, 1313, 1324, 1335, 1346, 1364, 1371, 1376, 1396, 1438, 1453, 1483, 1484, 1493, 1496, 1511, 1515, 1545, 1624, 1659, 3006, 3025, 3033, 3034, 3037, 3047, 3052, 3095, 3107, 3127, 3134, 3176, 3188, 3194, 3553, 3577, 3665
Zero-point energy: 7.807 eV
Entropy at 298.15 K (vibrations below 60 cm^-1 counted as 60): 521.4 J/(mol K)
Rotational constants (GHz): 0.835, 0.209, 0.184